**Calculated geometry (isolated molecules, Å, at the energy minimum)**

30
C14H14O2
C 0.6037 0.5662 -2.0563
C 2.9941 -1.2615 0.3018
H -2.9731 3.8843 -1.2461
C -2.3633 2.1350 -0.2328
H -2.5384 1.4797 0.6112
H -3.9364 3.4543 0.2726
C -0.4531 0.7472 -1.0103
C -3.1345 3.2168 -0.4103
C -1.2873 1.7981 -1.1412
H 2.4034 -0.4175 -2.5953
C -0.5929 -1.9884 2.2847
C -0.1954 -0.6709 2.4870
H 1.2830 -1.4458 -1.6933
C -0.9135 -1.5216 -0.0576
H -0.6235 -2.6801 3.1145
H -1.2050 -1.8510 -1.0471
O 0.5968 1.1953 -3.0930
C -0.1538 0.2185 1.4188
C 2.4586 -0.1016 -0.4888
H 3.5444 -1.9412 -0.3495
H -1.2725 -3.4322 0.8464
H 0.1772 1.2374 1.5672
C 1.6992 -0.4400 -1.7632
C -0.9543 -2.4121 1.0093
C -0.5126 -0.1966 0.1341
H -1.1400 2.4370 -2.0050
H 0.0892 -0.3362 3.4746
H 3.6318 -0.9067 1.1053
H 2.1496 -1.8166 0.7167
O 2.6186 1.0504 -0.1545

Structure: C=C/C=C(/C(=O)CC(C)=O)c1ccccc1

23
C12H9NO
C -0.2085 -0.7927 1.6882
H 2.1823 2.6246 -0.3087
H 1.9099 -0.6752 -1.4436
C 1.7271 1.3614 -1.9546
C 2.1561 0.7661 1.3850
H -1.4899 -2.2257 2.6312
N -4.5089 -2.8790 1.0254
C 1.1889 0.9077 0.4934
H 0.4876 2.5388 -0.6768
C -0.0209 0.0871 0.6109
C 1.3927 1.9291 -0.6014
O 3.0068 0.6532 2.1662
H -2.9514 -0.5082 -1.0081
C -1.0259 0.1748 -0.3579
H 0.5510 -0.8795 2.4552
C -2.1827 -0.5833 -0.2528
C -3.5471 -2.2396 0.9327
C 1.9587 0.0782 -2.2183
H -0.8998 0.8259 -1.2102
C -1.3567 -1.5537 1.7962
H 1.7830 2.0891 -2.7566
H 2.2032 -0.2471 -3.2185
C -2.3556 -1.4521 0.8231

Structure: C=CCC(=C=O)c1ccc(C#N)cc1

21
C7H10O4
H 3.3146 1.6318 1.3532
H 2.0294 2.0764 2.5094
H 2.4997 0.3935 2.3357
H 0.2212 -2.7751 -1.9933
O -2.3783 -1.1661 -1.5076
H -0.4785 1.8668 1.5167
H -0.5238 -3.4808 -0.5670
H -0.6541 0.9460 -2.1043
O -1.2920 2.5160 -0.9996
C -0.9599 1.3666 -1.1356
C -0.9688 0.4076 0.0454
H -1.4161 -3.4681 -2.1094
C -1.3150 -1.5889 -1.1339
C 1.3418 1.1339 0.7122
O 1.6222 1.1644 -0.4652
C 2.3692 1.3299 1.7917
H -2.0026 0.3240 0.3814
H -0.1098 0.2209 2.0116
O -0.4874 -0.8865 -0.3300
C -0.0861 0.9092 1.1663
C -0.7257 -2.9215 -1.4778

Structure: CC(=O)C[C@@H](C=O)OC(C)=O